Calculated forces (meV/Å, ±9) and positions (Å), distorted molecules. Atoms in the order of the SMILES, hydrogens last

FC(F)(F)/C=C/C=C/C=C\CCl

Energy above the relaxed shape: 2639 meV

20
forces, positions
F -98 98 3 -0.482 -3.381 2.506
C 505 -330 -113 -1.601 -2.689 2.729
F 75 212 -43 -2.632 -3.495 2.435
F -10 111 -204 -1.666 -2.451 4.048
C -7246 -1721 5557 -1.666 -1.423 1.949
C 12259 -5172 -4185 -0.963 -0.848 1.147
C -1864 4721 -1893 -0.755 0.192 0.349
C 165 -489 214 0.229 0.577 -0.488
C -152 28 61 0.174 1.809 -1.244
C 42 -90 27 1.115 2.275 -2.083
C 34 -36 7 2.410 1.615 -2.390
Cl -7 7 22 2.468 1.144 -4.123
H -908 -402 820 -2.559 -0.835 2.115
H -2709 2028 352 0.171 -1.666 0.979
H -68 1070 -646 -1.628 0.823 0.474
H 3 -72 44 1.091 -0.070 -0.598
H 12 -14 7 -0.722 2.404 -1.112
H -17 21 -7 0.934 3.208 -2.600
H -5 29 -18 2.577 0.710 -1.816
H -12 0 -4 3.246 2.292 -2.240

Bond to hydrogen, length, relaxed length, force on H away from its neighbour:
C5–H13 1.082 1.082 657
C6–H14 1.408 1.083 -3401
C7–H15 1.084 1.084 603
C8–H16 1.083 1.083 41
C9–H17 1.084 1.084 -17
C10–H18 1.082 1.082 24
C11–H19 1.085 1.085 -34
C11–H20 1.086 1.086 -10

COC(=O)C/C=C/c1ccccc1

Energy above the relaxed shape: 1995 meV

25
forces, positions
C -82 62 -80 1.821 0.973 4.800
O -220 -433 -519 1.525 -0.049 3.841
C 1509 1877 -40 1.461 0.383 2.571
O -315 1478 673 1.614 1.533 2.250
C -4971 -6738 4915 1.418 -0.556 1.485
C 459 2173 -2860 0.725 -0.311 0.288
C 175 -202 525 -0.357 -0.826 -0.305
C 62 91 -8 -0.893 -0.443 -1.617
C -2 11 -16 -0.473 0.704 -2.301
C -3 -2 23 -1.003 1.020 -3.543
C -13 -30 5 -1.968 0.203 -4.126
C 13 32 -1 -2.401 -0.933 -3.453
C 2 -6 28 -1.869 -1.248 -2.208
H 16 0 9 1.046 1.734 4.791
H 13 4 -17 2.778 1.437 4.575
H -7 -19 -19 1.853 0.469 5.759
H 2147 1948 -1280 0.520 -1.467 2.089
H 1643 -518 -433 2.169 -1.287 1.530
H -451 361 -985 1.303 0.469 -0.190
H 12 -60 75 -0.901 -1.614 0.206
H 6 -11 5 0.260 1.360 -1.853
H 3 5 -4 -0.670 1.912 -4.054
H 7 1 1 -2.383 0.454 -5.092
H -2 -10 2 -3.155 -1.570 -3.894
H -2 -16 5 -2.210 -2.132 -1.685

Bond to hydrogen, length, relaxed length, force on H away from its neighbour:
C1–H14 1.086 1.086 -11
C1–H15 1.087 1.087 17
C1–H16 1.084 1.084 -8
C5–H17 1.415 1.088 -3164
C5–H18 1.049 1.095 1519
C6–H19 1.082 1.082 454
C7–H20 1.085 1.085 73
C9–H21 1.081 1.081 -1
C10–H22 1.081 1.081 7
C11–H23 1.081 1.081 -3
C12–H24 1.081 1.081 6
C13–H25 1.082 1.082 16

CP(C)/C(O)=C/C(=O)CF

Energy above the relaxed shape: 8246 meV

20
forces, positions
C -94 1410 -3546 1.764 0.621 -2.177
P -1966 1715 1634 1.869 0.413 -0.409
C -30628 -9889 11448 2.858 -1.134 -0.221
C 2952 3265 5532 -0.031 -0.090 -0.173
O -2697 -2189 -1435 -0.224 -1.228 -0.684
C 578 3217 -1210 -0.775 0.383 1.010
C 7512 -536 -4307 -2.244 0.001 1.142
O -1637 -2565 -1425 -2.632 -0.794 0.328
C -3934 -416 4867 -3.061 0.622 2.016
F 23 1597 657 -2.485 1.700 2.554
H -1278 -827 668 2.782 0.966 -2.594
H 60 2175 187 1.513 -0.428 -2.629
H 1663 -3457 1571 1.052 1.638 -2.607
H 28122 8546 -16656 3.458 -0.928 -0.619
H 1529 1927 1829 2.271 -1.994 -0.902
H 735 -880 2912 2.781 -1.394 0.750
H -246 -1197 -598 -1.174 -1.328 -0.390
H -377 -3514 -1480 -0.502 1.509 1.479
H -794 1712 -1730 -3.112 -0.195 2.904
H 479 -94 1082 -4.021 0.835 1.480

Bond to hydrogen, length, relaxed length, force on H away from its neighbour:
C1–H11 1.153 1.090 -1618
C1–H12 1.169 1.088 -2036
C1–H13 1.314 1.088 -4091
C3–H14 0.749 1.090 33733
C3–H15 1.244 1.087 -3055
C3–H16 1.008 1.089 2976
O5–H17 0.999 0.991 178
C6–H18 1.250 1.077 -3803
C9–H19 1.208 1.089 -2397
C9–H20 1.120 1.089 -946

N=C/C=C\CF

Energy above the relaxed shape: 11321 meV

12
forces, positions
N -10047 2656 -11626 1.138 -0.487 1.450
C 4360 -1655 8362 1.409 0.048 0.097
C -21237 -9838 20820 0.752 0.521 -1.039
C 15318 6056 -20642 -0.674 0.282 -0.912
C -16722 -7888 20850 -1.466 0.102 -0.103
F 3179 1253 -937 -3.089 -0.150 -0.236
H 7791 -601 5166 1.769 -0.564 2.054
H -594 280 -1442 2.515 0.174 0.199
H 17313 7875 -18467 1.323 0.745 -1.528
H -158 -393 1557 -1.062 0.455 -1.990
H 397 2569 -967 -1.417 -1.215 0.369
H 400 -313 -2672 -1.489 0.457 1.043

Bond to hydrogen, length, relaxed length, force on H away from its neighbour:
N1–H7 0.877 1.016 9218
C2–H8 1.118 1.091 -688
C3–H9 0.784 1.081 26363
C4–H10 1.159 1.083 -1454
C5–H11 1.400 1.088 -2729
C5–H12 1.200 1.090 -2652